# Calculated geometry of CN[C@H]1CCN[C@H]2CCC[C@](O)(C(=O)OC)O[C@H]2C1, C13H24N2O4 (isolated molecules, Å, at the energy minimum)

Rotational constants (GHz): 0.536, 0.266, 0.208

43
CN[C@H]1CCN[C@H]2CCC[C@](O)(C(=O)OC)O[C@H]2C1
O -0.10 -0.10 3.84
C -0.83 0.57 2.94
H 1.19 1.21 -2.22
H 0.03 1.37 5.29
C 1.73 0.43 -1.67
C -0.28 0.32 -0.04
H 1.37 1.33 4.13
H -2.67 1.27 1.26
H 1.22 0.04 5.36
C 1.24 0.42 -0.22
O -0.52 -0.67 0.97
H -4.31 -0.34 -0.02
H 0.88 -2.08 -0.69
O -1.83 -1.60 2.55
H 4.70 1.40 -2.91
H 3.08 1.83 -3.51
H -3.04 -1.54 0.14
H -3.05 -0.22 -2.05
N 3.16 0.75 -1.66
H 3.30 1.56 -1.07
C -3.23 -0.46 0.09
H 1.21 -0.76 -3.42
H -1.39 -2.06 -1.19
C -1.07 -0.07 -1.31
C -2.57 0.16 -1.15
O -0.86 1.77 2.86
H -3.55 0.06 2.17
H -1.02 -1.94 2.94
N -0.84 -1.44 -1.77
H 1.59 1.33 0.27
H 2.49 -1.41 -2.41
C 0.55 -1.89 -1.72
C 3.67 1.06 -2.99
C -1.51 -0.39 1.95
H -2.75 1.24 -1.12
C 0.68 0.72 4.71
H -0.65 1.29 0.30
H 0.60 -2.84 -2.25
C -2.80 0.20 1.39
H 3.67 0.16 -3.60
C 1.52 -0.92 -2.38
H 1.71 -0.41 0.30
H -0.74 0.60 -2.10